Computed conformers (isolated molecules, atoms numbered as in the SMILES, hydrogens last, from a machine-learned potential, ±0.4 kJ/mol)

**C=C[C@H](N/C=C/[SiH3])c1ccncc1**

{"conformer": "1", "shape": "C1-C2-C3-N4 -119°; C2-C3-N4-C5 163°; C3-N4-C5-C6 15°; C2-C3-C8-C9 -81°", "delta_e_kj_per_mol": 0.0}
{"conformer": "2", "shape": "C1-C2-C3-N4 5°; C2-C3-N4-C5 84°; C3-N4-C5-C6 -16°; C2-C3-C8-C9 -131°", "delta_e_kj_per_mol": 2.4}
{"conformer": "3", "shape": "C1-C2-C3-N4 -119°; C2-C3-N4-C5 71°; C3-N4-C5-C6 13°; C2-C3-C8-C9 -19°", "delta_e_kj_per_mol": 6.1}
{"conformer": "4", "shape": "C1-C2-C3-N4 -118°; C2-C3-N4-C5 173°; C3-N4-C5-C6 -153°; C2-C3-C8-C9 -89°", "delta_e_kj_per_mol": 6.5}
{"conformer": "5", "shape": "C1-C2-C3-N4 -124°; C2-C3-N4-C5 61°; C3-N4-C5-C6 150°; C2-C3-C8-C9 -100°", "delta_e_kj_per_mol": 7.3}

**C=C[C@H](N/C=C\[SiH3])c1ccncc1**

{"conformer": "1", "shape": "C1-C2-C3-N4 -119°; C2-C3-N4-C5 175°; C3-N4-C5-C6 -153°; C2-C3-C8-C9 86°", "delta_e_kj_per_mol": 0.0}
{"conformer": "2", "shape": "C1-C2-C3-N4 -124°; C2-C3-N4-C5 60°; C3-N4-C5-C6 152°; C2-C3-C8-C9 84°", "delta_e_kj_per_mol": 0.9}
{"conformer": "3", "shape": "C1-C2-C3-N4 4°; C2-C3-N4-C5 72°; C3-N4-C5-C6 -157°; C2-C3-C8-C9 -150°", "delta_e_kj_per_mol": 1.5}
{"conformer": "4", "shape": "C1-C2-C3-N4 -7°; C2-C3-N4-C5 164°; C3-N4-C5-C6 150°; C2-C3-C8-C9 -132°", "delta_e_kj_per_mol": 2.1}

**C=C[C@H](N/C=C/[Si](C)(C)C)C(=C)C**

{"conformer": "1", "shape": "C1-C2-C3-N4 -122°; C2-C3-N4-C5 159°; C3-N4-C5-C6 16°; C5-C6-Si7-C8 -1°; C2-C3-C11-C12 102°", "delta_e_kj_per_mol": 0.0}
{"conformer": "2", "shape": "C1-C2-C3-N4 7°; C2-C3-N4-C5 83°; C3-N4-C5-C6 -18°; C5-C6-Si7-C8 117°; C2-C3-C11-C12 -115°", "delta_e_kj_per_mol": 2.0}
{"conformer": "3", "shape": "C1-C2-C3-N4 15°; C2-C3-N4-C5 -180°; C3-N4-C5-C6 -152°; C5-C6-Si7-C8 -122°; C2-C3-C11-C12 -108°", "delta_e_kj_per_mol": 2.9}
{"conformer": "4", "shape": "C1-C2-C3-N4 -122°; C2-C3-N4-C5 180°; C3-N4-C5-C6 -153°; C5-C6-Si7-C8 -123°; C2-C3-C11-C12 -113°", "delta_e_kj_per_mol": 4.5}
{"conformer": "5", "shape": "C1-C2-C3-N4 -121°; C2-C3-N4-C5 -63°; C3-N4-C5-C6 -18°; C5-C6-Si7-C8 -4°; C2-C3-C11-C12 -17°", "delta_e_kj_per_mol": 7.1}

**C=C[C@H](N/C=C\[Si](C)(C)C)C(=C)C**

{"conformer": "1", "shape": "C1-C2-C3-N4 15°; C2-C3-N4-C5 179°; C3-N4-C5-C6 -153°; C5-C6-Si7-C8 -60°; C2-C3-C11-C12 -107°", "delta_e_kj_per_mol": 0.0}
{"conformer": "2", "shape": "C1-C2-C3-N4 106°; C2-C3-N4-C5 164°; C3-N4-C5-C6 159°; C5-C6-Si7-C8 -179°; C2-C3-C11-C12 112°", "delta_e_kj_per_mol": 0.7}
{"conformer": "3", "shape": "C1-C2-C3-N4 -130°; C2-C3-N4-C5 61°; C3-N4-C5-C6 151°; C5-C6-Si7-C8 -178°; C2-C3-C11-C12 -126°", "delta_e_kj_per_mol": 3.2}
{"conformer": "4", "shape": "C1-C2-C3-N4 13°; C2-C3-N4-C5 73°; C3-N4-C5-C6 155°; C5-C6-Si7-C8 -179°; C2-C3-C11-C12 -112°", "delta_e_kj_per_mol": 3.5}
{"conformer": "5", "shape": "C1-C2-C3-N4 -118°; C2-C3-N4-C5 -69°; C3-N4-C5-C6 149°; C5-C6-Si7-C8 -19°; C2-C3-C11-C12 -6°", "delta_e_kj_per_mol": 3.5}

**C=C[C@H](N/C=C\[Si](C)(C)C)C(C)(C)C**

{"conformer": "1", "shape": "C1-C2-C3-N4 3°; C2-C3-N4-C5 77°; C3-N4-C5-C6 -160°; C5-C6-Si7-C8 61°; C2-C3-C11-C12 -51°", "delta_e_kj_per_mol": 0.0}
{"conformer": "2", "shape": "C1-C2-C3-N4 -117°; C2-C3-N4-C5 71°; C3-N4-C5-C6 -152°; C5-C6-Si7-C8 -63°; C2-C3-C11-C12 -172°", "delta_e_kj_per_mol": 2.7}
{"conformer": "3", "shape": "C1-C2-C3-N4 -117°; C2-C3-N4-C5 70°; C3-N4-C5-C6 -155°; C5-C6-Si7-C8 -101°; C2-C3-C11-C12 64°", "delta_e_kj_per_mol": 2.9}
{"conformer": "4", "shape": "C1-C2-C3-N4 -127°; C2-C3-N4-C5 59°; C3-N4-C5-C6 153°; C5-C6-Si7-C8 -180°; C2-C3-C11-C12 56°", "delta_e_kj_per_mol": 3.6}
{"conformer": "5", "shape": "C1-C2-C3-N4 -15°; C2-C3-N4-C5 -64°; C3-N4-C5-C6 -159°; C5-C6-Si7-C8 -59°; C2-C3-C11-C12 56°", "delta_e_kj_per_mol": 10.9}

**C=C[C@H](N/C=C/[Si](C)(C)C)C(C)=O**

{"conformer": "1", "shape": "C1-C2-C3-N4 8°; C2-C3-N4-C5 85°; C3-N4-C5-C6 -16°; C5-C6-Si7-C8 119°; C2-C3-C11-C12 -51°; hydrogen bond N4-H···O13 2.11 Å", "delta_e_kj_per_mol": 0.0}
{"conformer": "2", "shape": "C1-C2-C3-N4 -7°; C2-C3-N4-C5 174°; C3-N4-C5-C6 -9°; C5-C6-Si7-C8 -2°; C2-C3-C11-C12 94°", "delta_e_kj_per_mol": 8.1}
{"conformer": "3", "shape": "C1-C2-C3-N4 10°; C2-C3-N4-C5 80°; C3-N4-C5-C6 162°; C5-C6-Si7-C8 123°; C2-C3-C11-C12 -50°", "delta_e_kj_per_mol": 9.6}
{"conformer": "4", "shape": "C1-C2-C3-N4 -129°; C2-C3-N4-C5 174°; C3-N4-C5-C6 -16°; C5-C6-Si7-C8 118°; C2-C3-C11-C12 -89°", "delta_e_kj_per_mol": 11.1}
{"conformer": "5", "shape": "C1-C2-C3-N4 -116°; C2-C3-N4-C5 -64°; C3-N4-C5-C6 -15°; C5-C6-Si7-C8 -121°; C2-C3-C11-C12 169°", "delta_e_kj_per_mol": 16.2}